# Conformers (computed, gas phase, atoms numbered as in the SMILES, hydrogens last, machine-learned potential, ±0.4 kJ/mol)

## F/N=C/C=C\c1ccc(C(F)(F)F)cc1

conformer: shape, ΔE (kJ/mol)
1: N2-C3-C4-C5 -174°; C4-C5-C6-C7 -139°; C8-C9-C10-F11 -65°, 0.00
2: N2-C3-C4-C5 180°; C4-C5-C6-C7 -89°; C8-C9-C10-F11 151°, 6.37
3: N2-C3-C4-C5 180°; C4-C5-C6-C7 -91°; C8-C9-C10-F11 -31°, 6.40
4: N2-C3-C4-C5 -42°; C4-C5-C6-C7 -40°; C8-C9-C10-F11 24°, 19.69
5: N2-C3-C4-C5 44°; C4-C5-C6-C7 -146°; C8-C9-C10-F11 -34°, 19.80

## F/N=C\C=C/c1ccc(C(F)(F)F)cc1

1: N2-C3-C4-C5 180°; C4-C5-C6-C7 90°; C8-C9-C10-F11 -31°, 0.00
2: N2-C3-C4-C5 180°; C4-C5-C6-C7 -92°; C8-C9-C10-F11 -151°, 0.04
3: N2-C3-C4-C5 47°; C4-C5-C6-C7 24°; C8-C9-C10-F11 -57°, 10.71

## F/N=C\C=C\c1ccc(C(F)(F)F)cc1

1: N2-C3-C4-C5 -180°; C4-C5-C6-C7 2°; C8-C9-C10-F11 -141°, 0.00
2: N2-C3-C4-C5 -5°; C4-C5-C6-C7 167°; C8-C9-C10-F11 -167°, 14.00

## C[Si](C)(C)[C@H]1NC(=O)[C@H]1C(F)F

1: C1-Si2-C5-N6 173°; C7-C9-C10-F11 -80°, 0.00
2: C1-Si2-C5-N6 -33°; C7-C9-C10-F11 179°, 0.40
3: C1-Si2-C5-N6 -29°; C7-C9-C10-F11 47°, 9.20
4: C1-Si2-C5-N6 -53°; C7-C9-C10-F11 -82°, 11.52